Bird cut from table salt, Na17Cl17, computed

Root-mean-square spreads of the atoms along three axes (Å): as cut 4.8 × 3.3 × 1.6, relaxed 3.5 × 2.5 × 1.8

Energy released: 15.0 eV, ±2%


Cross cut from calcium oxide, Ca20O20

Root-mean-square spreads of the atoms along three axes (Å): as cut 3.2 × 2.9 × 2.7, relaxed 3.0 × 2.6 × 1.7

Energy released: 38.9 eV, ±2%


Horse cut from zinc oxide, Zn16O16

Root-mean-square spreads of the atoms along three axes (Å): as cut 5.2 × 2.6 × 1.3, relaxed 3.5 × 2.0 × 1.3

Energy released: 31.5 eV, ±2%


Pretzel cut from different solids and heated, 1.5 ps at each temperature

{"cut from": "silicon carbide", "atoms": "C5H14Si4", "300 K": "holds its shape", "700 K": "holds its shape", "1100 K": "holds its shape", "1600 K": "holds its shape", "2200 K": "holds its shape"}
{"cut from": "germanium", "atoms": "Ge8H12", "300 K": "bends but holds", "700 K": "bends but holds", "1100 K": "bends but holds", "1600 K": "bends but holds", "2200 K": "bends but holds"}
{"cut from": "table salt", "atoms": "Na30Cl30", "300 K": "loses its shape without heat", "700 K": "loses its shape without heat", "1100 K": "loses its shape without heat", "1600 K": "loses its shape without heat", "2200 K": "loses its shape without heat"}
{"cut from": "magnesium oxide", "atoms": "Mg29O29", "300 K": "bends but holds", "700 K": "bends but holds", "1100 K": "bends but holds", "1600 K": "bends but holds", "2200 K": "bends but holds"}
{"cut from": "diamond", "atoms": "C40H80", "300 K": "holds its shape", "700 K": "holds its shape", "1100 K": "bends but holds", "1600 K": "bends but holds", "2200 K": "bends but holds"}
{"cut from": "copper", "atoms": "Cu62", "300 K": "loses its shape without heat", "700 K": "loses its shape without heat", "1100 K": "loses its shape without heat", "1600 K": "loses its shape without heat", "2200 K": "loses its shape without heat"}
{"cut from": "gallium nitride", "atoms": "Ga10N10", "300 K": "bends but holds", "700 K": "bends but holds", "1100 K": "bends but holds", "1600 K": "bends but holds", "2200 K": "bends but holds"}
{"cut from": "silver chloride", "atoms": "Ag27Cl27", "300 K": "loses its shape without heat", "700 K": "loses its shape without heat", "1100 K": "loses its shape without heat", "1600 K": "loses its shape without heat", "2200 K": "loses its shape without heat"}
{"cut from": "silicon", "atoms": "H12Si8", "300 K": "bends but holds", "700 K": "bends but holds", "1100 K": "bends but holds", "1600 K": "bends but holds", "2200 K": "bends but holds"}
{"cut from": "lithium fluoride", "atoms": "Li25F25", "300 K": "bends but holds", "700 K": "bends but holds", "1100 K": "loses its order", "1600 K": "loses its order", "2200 K": "loses its order"}


Table cut from potassium bromide, K15Br15

Root-mean-square spreads of the atoms along three axes (Å): as cut 4.7 × 4.0 × 3.5, relaxed 3.2 × 3.1 × 2.1

Energy released: 9.3 eV, ±2%

As cut (Å):
K (-6.43, -6.42, -6.39); Br (-6.38, -6.41, -3.22); K (-3.21, -6.38, -9.63); Br (-3.25, -6.45, -6.42); K (-3.21, -6.42, -3.20); Br (-3.19, -6.42, -0.00); K (-3.23, -3.23, -0.03); Br (-3.20, -0.01, 0.00); Br (-3.23, 3.17, -9.59); K (-3.21, 3.24, -6.41); Br (-3.21, 3.16, -3.22); K (-3.19, 3.18, -0.05); K (-0.02, -6.40, 0.01); Br (-0.03, -3.18, 0.01); K (0.01, -0.03, 0.02); Br (-0.00, 3.22, -0.01); Br (3.22, -6.41, -0.02); K (3.22, -3.21, -0.02); Br (3.21, -0.00, -0.03); K (3.17, 3.19, -0.03); Br (6.39, -6.38, -9.60); K (6.42, -6.39, -6.40); Br (6.41, -6.41, -3.21); K (6.39, -6.41, 0.00); Br (6.43, -3.20, 0.03); K (6.38, -0.05, -0.03); K (6.39, 3.16, -9.57); Br (6.40, 3.21, -6.38); K (6.37, 3.17, -3.20); Br (6.41, 3.19, -0.02)

Relaxed (Å):
K -1.50 -0.99 -6.29
Br -3.58 -1.56 -3.94
K 0.40 -4.40 -8.00
Br -2.52 -3.59 -7.80
K -3.89 -4.43 -5.16
Br -2.68 -5.71 -2.62
K -3.15 -2.99 -1.10
Br -3.65 -0.37 0.45
Br 1.65 -1.63 -7.09
K 2.64 0.85 -5.23
Br -0.39 1.28 -4.47
K -2.86 1.09 -2.28
K 0.36 -4.99 -2.60
Br 0.01 -2.44 -0.65
K -0.73 -0.03 1.43
Br -0.70 2.51 -0.42
Br 3.35 -5.48 -1.54
K 3.11 -2.72 0.17
Br 2.60 0.45 0.99
K 2.15 3.46 -0.03
Br 1.54 -5.89 -5.50
K 3.94 -7.28 -4.02
Br 6.11 -5.33 -4.99
K 6.05 -3.88 -2.23
Br 6.24 -2.17 0.33
K 5.22 0.46 -0.92
K 3.63 -3.48 -5.47
Br 3.74 -1.48 -3.05
K 1.17 0.29 -1.93
Br 3.58 2.55 -2.64


Wagon cut from silicon, H38Si31, heated, 1.5 ps at each temperature

| temperature (K) | bonds left from before heating | pieces | outcome |
| --- | --- | --- | --- |
| 300 | 100% | 1 | bends but holds |
| 700 | 100% | 1 | holds its shape |
| 1100 | 100% | 1 | holds its shape |
| 1600 | 100% | 1 | holds its shape |
| 2200 | 99% | 1 | bends but holds |